Relaxed molecules, calculated positions (Å). Atoms in the order of the SMILES, hydrogens last

**CC(=O)O[C@@H]1C(=O)N[C@H]1OC(C)=O**

Bonds of each atom but hydrogen, with their lengths:
C1: C2 1.496, H14 1.083, H15 1.089, H16 1.087
C2: C1 1.496, O3 1.201, O4 1.355
O3: C2 1.201
O4: C2 1.355, C5 1.408
C5: O4 1.408, C6 1.549, C9 1.544, H17 1.085
C6: C5 1.549, O7 1.195, N8 1.375
O7: C6 1.195
N8: C6 1.375, C9 1.443, H18 1.007
C9: C5 1.544, N8 1.443, O10 1.423, H19 1.084
O10: C9 1.423, C11 1.353
C11: O10 1.353, C12 1.496, O13 1.204
C12: C11 1.496, H20 1.083, H21 1.088, H22 1.088
O13: C11 1.204

Double bonds: C2=O3, C6=O7, C11=O13

atom x y z
C1 -1.054 2.462 -2.949
C2 -0.765 1.245 -2.129
O3 -1.439 0.253 -2.065
O4 0.394 1.389 -1.441
C5 0.850 0.253 -0.746
C6 0.848 -1.126 -1.452
O7 1.194 -1.543 -2.517
N8 0.282 -1.697 -0.336
C9 -0.019 -0.448 0.321
O10 0.546 -0.310 1.620
C11 -0.012 -1.126 2.544
C12 0.590 -0.909 3.896
O13 -0.879 -1.915 2.271
H14 -2.055 2.391 -3.357
H15 -0.329 2.518 -3.759
H16 -0.947 3.357 -2.342
H17 1.823 0.514 -0.343
H18 -0.179 -2.584 -0.218
H19 -1.071 -0.187 0.344
H20 0.165 -1.617 4.597
H21 1.670 -1.031 3.840
H22 0.389 0.109 4.222

**Fc1ccc(-c2cccs2)s1**

Bonds of each atom but hydrogen, with their lengths:
F1: C2 1.329
C2: F1 1.329, C3 1.353, S11 1.721
C3: C2 1.353, C4 1.425, H12 1.077
C4: C3 1.425, C5 1.369, H13 1.080
C5: C4 1.369, C6 1.451, S11 1.735
C6: C5 1.451, C7 1.373, S10 1.725
C7: C6 1.373, C8 1.420, H14 1.080
C8: C7 1.420, C9 1.366, H15 1.078
C9: C8 1.366, S10 1.712, H16 1.075
S10: C6 1.725, C9 1.712
S11: C2 1.721, C5 1.735

Aromatic bonds: C2:C3, C2:S11, C3:C4, C4:C5, C5:S11, C6:C7, C6:S10, C7:C8, C8:C9, C9:S10

atom x y z
F1 -1.920 3.493 -1.905
C2 -1.623 2.418 -1.183
C3 -2.429 1.788 -0.297
C4 -1.758 0.673 0.284
C5 -0.481 0.497 -0.176
C6 0.483 -0.524 0.189
C7 1.768 -0.688 -0.265
C8 2.425 -1.803 0.319
C9 1.629 -2.470 1.206
S10 0.082 -1.748 1.336
S11 -0.064 1.708 -1.346
H12 -3.435 2.100 -0.074
H13 -2.208 0.022 1.019
H14 2.225 -0.030 -0.990
H15 3.438 -2.094 0.092
H16 1.866 -3.342 1.789

**CP(C)/C(=C/c1ccc(C#N)cc1)C1CC1**

Bonds of each atom but hydrogen, with their lengths:
C1: P2 1.834, H17 1.090, H18 1.089, H19 1.091
P2: C1 1.834, C3 1.840, C4 1.826
C3: P2 1.840, H20 1.090, H21 1.088, H22 1.091
C4: P2 1.826, C5 1.347, C14 1.494
C5: C4 1.347, C6 1.470, H23 1.084
C6: C5 1.470, C7 1.401, C13 1.399
C7: C6 1.401, C8 1.385, H24 1.082
C8: C7 1.385, C9 1.395, H25 1.079
C9: C8 1.395, C10 1.434, C12 1.396
C10: C9 1.434, N11 1.159
N11: C10 1.159
C12: C9 1.396, C13 1.386, H26 1.080
C13: C6 1.399, C12 1.386, H27 1.078
C14: C4 1.494, C15 1.509, C16 1.503, H28 1.084
C15: C14 1.509, C16 1.502, H29 1.080, H30 1.080
C16: C14 1.503, C15 1.502, H31 1.079, H32 1.081

Double bond: C4=C5
Triple bond: C10#N11
Aromatic bonds: C6:C7, C6:C13, C7:C8, C8:C9, C9:C12, C12:C13

C4=C5 E: P2 and C6 on opposite sides

atom x y z
C1 2.827 -2.399 0.303
P2 1.735 -2.181 -1.154
C3 0.663 -3.661 -0.938
C4 0.564 -0.903 -0.579
C5 0.884 -0.036 0.401
C6 0.073 1.073 0.925
C7 0.725 2.235 1.357
C8 0.016 3.312 1.863
C9 -1.373 3.232 1.968
C10 -2.117 4.340 2.493
N11 -2.719 5.236 2.915
C12 -2.038 2.070 1.572
C13 -1.318 1.004 1.056
C14 -0.703 -0.849 -1.368
C15 -0.632 -0.697 -2.868
C16 -1.162 0.424 -2.021
H17 3.400 -3.314 0.155
H18 3.537 -1.577 0.378
H19 2.264 -2.478 1.234
H20 1.254 -4.553 -1.146
H21 -0.157 -3.628 -1.653
H22 0.259 -3.729 0.073
H23 1.863 -0.118 0.860
H24 1.803 2.294 1.280
H25 0.527 4.209 2.177
H26 -3.111 2.008 1.675
H27 -1.837 0.104 0.767
H28 -1.487 -1.510 -1.016
H29 0.348 -0.570 -3.303
H30 -1.331 -1.261 -3.467
H31 -0.535 1.293 -1.894
H32 -2.223 0.627 -2.045

**CC#CCC(=O)NCC(C)(C)C**

Bonds of each atom but hydrogen, with their lengths:
C1: C2 1.461, H13 1.088, H14 1.089, H15 1.087
C2: C1 1.461, C3 1.208
C3: C2 1.208, C4 1.459
C4: C3 1.459, C5 1.528, H16 1.089, H17 1.091
C5: C4 1.528, O6 1.219, N7 1.351
O6: C5 1.219
N7: C5 1.351, C8 1.446, H18 1.006
C8: N7 1.446, C9 1.533, H19 1.089, H20 1.092
C9: C8 1.533, C10 1.526, C11 1.525, C12 1.526
C10: C9 1.526, H21 1.092, H22 1.091, H23 1.092
C11: C9 1.525, H24 1.091, H25 1.091, H26 1.091
C12: C9 1.526, H27 1.090, H28 1.091, H29 1.089

Double bond: C5=O6
Triple bond: C2#C3

atom x y z
C1 -3.159 -1.035 3.075
C2 -2.983 -0.239 1.862
C3 -2.858 0.434 0.867
C4 -2.665 1.227 -0.342
C5 -1.405 0.919 -1.150
O6 -1.126 1.598 -2.123
N7 -0.668 -0.128 -0.720
C8 0.550 -0.542 -1.381
C9 1.834 -0.111 -0.662
C10 1.888 -0.733 0.730
C11 3.010 -0.612 -1.494
C12 1.888 1.410 -0.551
H13 -3.951 -1.769 2.943
H14 -3.423 -0.395 3.915
H15 -2.243 -1.564 3.327
H16 -2.623 2.289 -0.103
H17 -3.505 1.095 -1.025
H18 -0.989 -0.609 0.103
H19 0.526 -0.108 -2.380
H20 0.540 -1.630 -1.478
H21 1.845 -1.823 0.674
H22 2.815 -0.459 1.235
H23 1.060 -0.386 1.351
H24 3.956 -0.343 -1.022
H25 2.983 -1.698 -1.597
H26 2.995 -0.174 -2.493
H27 1.833 1.877 -1.534
H28 2.817 1.719 -0.070
H29 1.059 1.789 0.045

**CC(C)(C)CCBr**

Bonds of each atom but hydrogen, with their lengths:
C1: C2 1.527, H8 1.090, H9 1.090, H10 1.090
C2: C1 1.527, C3 1.527, C4 1.529, C5 1.537
C3: C2 1.527, H11 1.091, H12 1.090, H13 1.091
C4: C2 1.529, H14 1.090, H15 1.090, H16 1.090
C5: C2 1.537, C6 1.514, H17 1.093, H18 1.092
C6: C5 1.514, Br7 1.949, H19 1.085, H20 1.085
Br7: C6 1.949

atom x y z
C1 1.546 -0.250 -0.451
C2 0.192 -0.356 0.247
C3 -0.086 -1.823 0.569
C4 0.220 0.441 1.552
C5 -0.940 0.133 -0.671
C6 -0.833 1.584 -1.089
Br7 -2.327 2.070 -2.242
H8 2.325 -0.698 0.166
H9 1.532 -0.774 -1.407
H10 1.830 0.786 -0.635
H11 -1.048 -1.937 1.071
H12 0.687 -2.227 1.223
H13 -0.106 -2.423 -0.342
H14 0.495 1.482 1.384
H15 -0.753 0.420 2.043
H16 0.952 0.013 2.237
H17 -1.896 -0.014 -0.161
H18 -0.961 -0.490 -1.568
H19 0.057 1.791 -1.674
H20 -0.887 2.270 -0.250

**FC(F)(F)c1ccc(/N=C\C=C\[SiH3])cc1**

Bonds of each atom but hydrogen, with their lengths:
F1: C2 1.337
C2: F1 1.337, F3 1.344, F4 1.338, C5 1.497
F3: C2 1.344
F4: C2 1.338
C5: C2 1.497, C6 1.390, C15 1.391
C6: C5 1.390, C7 1.387, H16 1.081
C7: C6 1.387, C8 1.396, H17 1.080
C8: C7 1.396, N9 1.409, C14 1.394
N9: C8 1.409, C10 1.278
C10: N9 1.278, C11 1.464, H18 1.088
C11: C10 1.464, C12 1.343, H19 1.084
C12: C11 1.343, Si13 1.860, H20 1.088
Si13: C12 1.860, H21 1.476, H22 1.474, H23 1.475
C14: C8 1.394, C15 1.387, H24 1.080
C15: C5 1.391, C14 1.387, H25 1.080

Double bonds: N9=C10, C11=C12
Aromatic bonds: C5:C6, C5:C15, C6:C7, C7:C8, C8:C14, C14:C15

N9=C10 Z: C8 and C11 on the same side
C11=C12 E: C10 and Si13 on opposite sides

atom x y z
F1 -4.600 -0.684 1.644
C2 -3.434 -0.283 2.160
F3 -2.927 -1.333 2.828
F4 -3.704 0.655 3.075
C5 -2.492 0.215 1.109
C6 -1.471 1.091 1.460
C7 -0.564 1.521 0.503
C8 -0.675 1.071 -0.814
N9 0.203 1.545 -1.809
C10 1.386 1.067 -1.885
C11 1.968 0.004 -1.064
C12 3.233 -0.411 -1.243
Si13 3.999 -1.779 -0.242
C14 -1.713 0.210 -1.168
C15 -2.611 -0.225 -0.205
H16 -1.387 1.440 2.480
H17 0.226 2.210 0.764
H18 2.030 1.480 -2.659
H19 1.336 -0.447 -0.307
H20 3.814 0.084 -2.018
H21 4.423 -2.877 -1.132
H22 2.992 -2.267 0.717
H23 5.184 -1.280 0.480
H24 -1.807 -0.110 -2.195
H25 -3.410 -0.899 -0.477

**C[S@@](=O)/C=C/C=C\C=C\Oc1ccccc1**

Bonds of each atom but hydrogen, with their lengths:
C1: S2 1.800, H17 1.087, H18 1.087, H19 1.089
S2: C1 1.800, O3 1.480, C4 1.771
O3: S2 1.480
C4: S2 1.771, C5 1.339, H20 1.083
C5: C4 1.339, C6 1.447, H21 1.084
C6: C5 1.447, C7 1.351, H22 1.083
C7: C6 1.351, C8 1.445, H23 1.084
C8: C7 1.445, C9 1.339, H24 1.081
C9: C8 1.339, O10 1.361, H25 1.084
O10: C9 1.361, C11 1.375
C11: O10 1.375, C12 1.390, C16 1.390
C12: C11 1.390, C13 1.387, H26 1.081
C13: C12 1.387, C14 1.393, H27 1.080
C14: C13 1.393, C15 1.388, H28 1.080
C15: C14 1.388, C16 1.393, H29 1.081
C16: C11 1.390, C15 1.393, H30 1.081

Double bonds: S2=O3, C4=C5, C6=C7, C8=C9
Aromatic bonds: C11:C12, C11:C16, C12:C13, C13:C14, C14:C15, C15:C16

C4=C5 E: S2 and C6 on opposite sides
C6=C7 Z: C5 and C8 on the same side
C8=C9 E: C7 and O10 on opposite sides

atom x y z
C1 5.880 2.596 0.341
S2 4.292 3.406 0.593
O3 3.567 3.321 -0.695
C4 3.610 2.171 1.664
C5 2.524 1.493 1.271
C6 1.848 0.514 2.095
C7 0.788 -0.225 1.702
C8 0.147 -0.180 0.408
C9 -0.896 -0.972 0.128
O10 -1.435 -1.001 -1.121
C11 -2.744 -1.405 -1.236
C12 -3.097 -2.026 -2.428
C13 -4.410 -2.426 -2.625
C14 -5.368 -2.214 -1.636
C15 -5.002 -1.588 -0.452
C16 -3.689 -1.173 -0.244
H17 5.696 1.633 -0.129
H18 6.461 3.240 -0.314
H19 6.384 2.479 1.299
H20 4.069 2.073 2.640
H21 2.153 1.708 0.275
H22 2.231 0.370 3.098
H23 0.372 -0.926 2.417
H24 0.510 0.487 -0.361
H25 -1.325 -1.663 0.844
H26 -2.337 -2.187 -3.180
H27 -4.686 -2.913 -3.549
H28 -6.389 -2.529 -1.792
H29 -5.741 -1.407 0.316
H30 -3.413 -0.658 0.665

**CS(=O)(=O)[C@@H]1C(=O)N[C@@H]1CC(=O)O**

Bonds of each atom but hydrogen, with their lengths:
C1: S2 1.762, H14 1.088, H15 1.086, H16 1.088
S2: C1 1.762, O3 1.435, O4 1.434, C5 1.776
O3: S2 1.435
O4: S2 1.434
C5: S2 1.776, C6 1.546, C9 1.555, H17 1.087
C6: C5 1.546, O7 1.201, N8 1.360
O7: C6 1.201
N8: C6 1.360, C9 1.464, H18 1.006
C9: C5 1.555, N8 1.464, C10 1.514, H19 1.089
C10: C9 1.514, C11 1.502, H20 1.089, H21 1.091
C11: C10 1.502, O12 1.208, O13 1.341
O12: C11 1.208
O13: C11 1.341, H22 0.967

Double bonds: S2=O3, S2=O4, C6=O7, C11=O12

atom x y z
C1 -0.047 -2.215 -2.464
S2 0.402 -1.614 -0.870
O3 1.652 -0.920 -0.988
O4 0.259 -2.661 0.100
C5 -0.879 -0.420 -0.572
C6 -0.798 0.842 -1.462
O7 -0.878 1.045 -2.643
N8 -0.618 1.628 -0.367
C9 -0.702 0.556 0.626
C10 0.500 0.429 1.537
C11 0.604 1.647 2.409
O12 -0.052 2.652 2.273
O13 1.536 1.509 3.363
H14 0.753 -2.889 -2.762
H15 -0.990 -2.749 -2.392
H16 -0.116 -1.365 -3.139
H17 -1.834 -0.938 -0.603
H18 -0.583 2.626 -0.242
H19 -1.614 0.616 1.219
H20 0.426 -0.460 2.162
H21 1.423 0.340 0.963
H22 1.557 2.342 3.853